## Calculated conformers (isolated molecules, atoms numbered as in the SMILES, hydrogens last, from a machine-learned potential, ±0.4 kJ/mol)

### FC(F)C=C=Cc1ccco1

| conformer | shape | relative energy (kJ/mol) |
| --- | --- | --- |
| 1 | F1-C2-C4-C5 123°; C5-C6-C7-C8 -178° | 0.00 |
| 2 | F1-C2-C4-C5 -122°; C5-C6-C7-C8 2° | 1.86 |

### CSc1scc(NN)c1N(C)C

| conformer | shape | relative energy (kJ/mol) |
| --- | --- | --- |
| 1 | C1-S2-C3-S4 -102°; C5-C6-N7-N8 -21°; C6-N7-N8-H18 -32°; C6-C9-N10-C11 -150° | 0.00 |
| 2 | C1-S2-C3-S4 -100°; C5-C6-N7-N8 -19°; C6-N7-N8-H18 155°; C6-C9-N10-C11 -151° | 4.44 |
| 3 | C1-S2-C3-S4 84°; C5-C6-N7-N8 -21°; C6-N7-N8-H18 154°; C6-C9-N10-C11 85° | 5.13 |

### CC(=O)/C=C\C(=O)OCNC(C)=O

| conformer | shape | relative energy (kJ/mol) |
| --- | --- | --- |
| 1 | C1-C2-C4-C5 -158°; C4-C5-C6-O7 -112°; C5-C6-O8-C9 -176°; C6-O8-C9-N10 69°; O8-C9-N10-C11 80° | 0.00 |
| 2 | C1-C2-C4-C5 -87°; C4-C5-C6-O7 5°; C5-C6-O8-C9 179°; C6-O8-C9-N10 -68°; O8-C9-N10-C11 -90° | 2.91 |
| 3 | C1-C2-C4-C5 -171°; C4-C5-C6-O7 -105°; C5-C6-O8-C9 -175°; C6-O8-C9-N10 -70°; O8-C9-N10-C11 -92° | 7.39 |
| 4 | C1-C2-C4-C5 -81°; C4-C5-C6-O7 0°; C5-C6-O8-C9 178°; C6-O8-C9-N10 179°; O8-C9-N10-C11 87° | 16.19 |